A distorted molecule: calculated positions (bohr) and forces (hartree/bohr, ±0.00018); atoms in the order of the SMILES, hydrogens last

**CC(=O)Nc1cccnc1C=[N+]=[N-]**

Energy above the relaxed shape: 0.0355 hartree

atom x y z Fx Fy Fz
C1 6.068 0.223 -2.635 -0.0105 0.0077 -0.0028
C2 4.005 -1.003 -1.164 -0.0197 -0.0522 0.0270
O3 4.420 -3.083 -0.093 -0.0147 0.0491 -0.0213
N4 1.639 0.220 -1.086 0.0336 -0.0258 0.0052
C5 -0.570 -0.615 0.145 0.0175 -0.0225 0.0075
C6 -1.044 -3.286 0.666 0.0701 0.0509 -0.0454
C7 -3.270 -3.773 1.572 -0.0877 -0.0393 0.0549
C8 -5.005 -1.802 2.175 -0.0395 -0.0928 0.0200
N9 -4.573 0.463 1.707 -0.0177 0.0764 0.0169
C10 -2.320 1.181 0.938 0.0171 0.0005 -0.0297
C11 -1.851 3.855 0.601 0.0424 0.0258 -0.0062
N12 -3.531 5.600 1.039 -0.0371 -0.0052 0.0047
N13 -5.310 6.793 1.398 0.0257 -0.0080 -0.0033
H14 7.414 0.893 -1.249 0.0071 0.0016 -0.0036
H15 6.874 -1.134 -3.923 0.0063 -0.0068 0.0034
H16 5.387 1.739 -3.817 -0.0010 0.0103 0.0006
H17 1.600 1.864 -1.985 -0.0049 0.0106 -0.0055
H18 0.370 -4.702 0.187 -0.0042 0.0071 0.0018
H19 -3.920 -5.695 2.124 0.0107 0.0143 -0.0084
H20 -6.887 -2.355 3.131 0.0301 0.0106 -0.0205
H21 0.078 4.662 0.258 -0.0239 -0.0120 0.0049